Geometry and vibrations (computed, isolated molecules, Å, at the energy minimum):

**FC[C@@H](F)c1cccs1, C6H6F2S**

15
FC[C@@H](F)c1cccs1 C6H6F2S
F -2.647 1.017 2.043
C -1.623 1.017 1.119
C -1.017 -0.361 1.017
F -1.962 -1.211 0.469
C 0.195 -0.348 0.140
C 0.245 -0.582 -1.205
C 1.557 -0.437 -1.733
C 2.469 -0.091 -0.779
S 1.745 0.048 0.766
H -2.026 1.313 0.151
H -0.865 1.731 1.442
H -0.785 -0.733 2.016
H -0.622 -0.864 -1.781
H 1.812 -0.584 -2.771
H 3.525 0.085 -0.895

Vibrational wavenumbers, cm⁻¹: 10, 102, 112, 203, 263, 331, 358, 490, 520, 584, 618, 713, 762, 832, 853, 871, 911, 923, 1049, 1075, 1091, 1106, 1135, 1178, 1266, 1280, 1327, 1381, 1400, 1432, 1483, 1498, 1581, 3063, 3072, 3128, 3222, 3236, 3259
Zero-point energy: 2.958 eV
Entropy at 298.15 K (vibrations below 60 cm^-1 counted as 60): 383.9 J/(mol K)
Rotational constants (GHz): 2.948, 0.835, 0.725

**OCCCOCOc1ccccc1, C10H14O3**

27
OCCCOCOc1ccccc1 C10H14O3
O -2.447 1.432 0.886
C -1.588 1.597 2.000
C -0.473 2.600 1.739
C 0.612 2.060 0.835
O 0.027 1.691 -0.417
C 0.963 1.248 -1.350
O 1.643 0.087 -0.951
C 0.949 -1.097 -0.950
C -0.411 -1.213 -1.217
C -0.999 -2.477 -1.201
C -0.251 -3.609 -0.913
C 1.108 -3.476 -0.637
C 1.708 -2.227 -0.655
H -1.876 1.313 0.122
H -2.217 1.944 2.817
H -1.152 0.636 2.299
H -0.004 2.867 2.689
H -0.901 3.508 1.312
H 1.389 2.810 0.656
H 1.080 1.181 1.283
H 0.418 1.080 -2.279
H 1.749 1.991 -1.488
H -1.018 -0.346 -1.420
H -2.057 -2.563 -1.404
H -0.719 -4.583 -0.899
H 1.703 -4.349 -0.409
H 2.762 -2.105 -0.450

Vibrational wavenumbers, cm⁻¹: 17, 28, 53, 82, 138, 155, 211, 254, 299, 335, 360, 417, 436, 474, 501, 517, 547, 618, 674, 704, 766, 794, 815, 836, 906, 907, 924, 969, 980, 999, 1016, 1044, 1060, 1078, 1103, 1115, 1133, 1151, 1171, 1189, 1194, 1235, 1256, 1262, 1301, 1321, 1348, 1357, 1381, 1399, 1426, 1448, 1460, 1473, 1492, 1516, 1522, 1530, 1534, 1639, 1652, 2990, 3011, 3043, 3049, 3065, 3097, 3099, 3112, 3186, 3193, 3205, 3213, 3228, 3802
Zero-point energy: 6.250 eV
Entropy at 298.15 K (vibrations below 60 cm^-1 counted as 60): 464.9 J/(mol K)
Rotational constants (GHz): 1.319, 0.474, 0.402

**CCO[C@@]12CC[C@@H](Br)[C@H]1C[C@@H](C)C2, C11H19BrO**

32
CCO[C@@]12CC[C@@H](Br)[C@H]1C[C@@H](C)C2 C11H19BrO
C -0.418 -3.073 0.749
C 0.543 -1.911 0.832
O 0.061 -0.901 -0.032
C 0.655 0.389 0.129
C 2.149 0.333 -0.154
C 2.170 0.010 -1.666
C 0.886 0.649 -2.263
Br -0.155 -0.634 -3.308
C 0.156 1.213 -1.049
C -1.335 1.317 -0.795
C -1.393 1.529 0.748
C -2.538 0.757 1.385
C 0.005 1.102 1.305
H -1.407 -2.776 1.095
H -0.503 -3.412 -0.282
H -0.067 -3.902 1.363
H 1.545 -2.229 0.525
H 0.614 -1.539 1.860
H 2.585 1.313 0.046
H 2.698 -0.400 0.433
H 3.064 0.384 -2.162
H 2.137 -1.067 -1.814
H 1.111 1.419 -2.993
H 0.588 2.212 -0.902
H -1.814 2.129 -1.338
H -1.825 0.383 -1.067
H -1.535 2.591 0.953
H -3.495 1.047 0.950
H -2.587 0.936 2.460
H -2.402 -0.312 1.219
H 0.597 1.974 1.587
H -0.089 0.468 2.186

Vibrational wavenumbers, cm⁻¹: 45, 64, 68, 91, 123, 155, 202, 233, 259, 274, 292, 301, 357, 387, 403, 425, 500, 516, 556, 620, 688, 697, 787, 806, 823, 844, 862, 915, 922, 936, 957, 982, 991, 1020, 1046, 1053, 1073, 1112, 1122, 1145, 1151, 1157, 1176, 1190, 1202, 1228, 1240, 1254, 1279, 1280, 1295, 1308, 1315, 1322, 1339, 1354, 1363, 1370, 1390, 1402, 1409, 1430, 1486, 1488, 1491, 1499, 1504, 1504, 1507, 1511, 1533, 2991, 2994, 3028, 3028, 3040, 3046, 3054, 3059, 3070, 3073, 3098, 3104, 3109, 3112, 3122, 3123, 3127, 3132, 3135
Zero-point energy: 7.754 eV
Entropy at 298.15 K (vibrations below 60 cm^-1 counted as 60): 487.6 J/(mol K)
Rotational constants (GHz): 0.768, 0.451, 0.422

**c1nnoc1O[C@@H]1[C@@H]2C[C@@H]3CCCC[C@H]3[C@@H]21, C12H16N2O2**

32
c1nnoc1O[C@@H]1[C@@H]2C[C@@H]3CCCC[C@H]3[C@@H]21 C12H16N2O2
C -2.362 -1.572 1.877
N -2.522 -1.654 3.235
N -1.562 -2.233 3.783
O -0.616 -2.608 2.724
C -1.169 -2.177 1.608
O -0.483 -2.403 0.499
C -1.152 -1.967 -0.670
C -0.314 -1.509 -1.809
C 1.148 -1.150 -1.546
C 1.079 0.321 -1.131
C 2.245 0.961 -0.406
C 1.887 2.416 -0.087
C 0.560 2.548 0.664
C -0.597 1.838 -0.046
C -0.195 0.394 -0.285
C -1.170 -0.511 -1.024
H -3.075 -1.103 1.230
H -2.031 -2.564 -0.878
H -0.606 -1.846 -2.792
H 1.567 -1.760 -0.743
H 1.754 -1.308 -2.436
H 0.879 0.901 -2.042
H 2.442 0.411 0.520
H 3.156 0.921 -1.005
H 2.684 2.881 0.496
H 1.820 2.971 -1.027
H 0.323 3.603 0.806
H 0.669 2.114 1.662
H -1.504 1.901 0.558
H -0.807 2.324 -1.004
H 0.036 -0.043 0.693
H -2.085 -0.099 -1.428

Vibrational wavenumbers, cm⁻¹: 35, 56, 68, 111, 148, 206, 233, 293, 309, 325, 344, 394, 417, 462, 485, 504, 570, 581, 662, 674, 678, 726, 754, 756, 771, 802, 832, 851, 861, 871, 924, 951, 957, 966, 977, 1008, 1041, 1061, 1070, 1077, 1083, 1098, 1117, 1124, 1129, 1135, 1156, 1160, 1209, 1221, 1237, 1265, 1284, 1293, 1303, 1315, 1323, 1345, 1351, 1357, 1376, 1376, 1385, 1397, 1410, 1416, 1436, 1453, 1490, 1492, 1496, 1502, 1507, 1624, 2980, 3007, 3018, 3020, 3021, 3026, 3055, 3071, 3072, 3078, 3083, 3110, 3155, 3172, 3192, 3313
Zero-point energy: 7.380 eV
Entropy at 298.15 K (vibrations below 60 cm^-1 counted as 60): 471.1 J/(mol K)
Rotational constants (GHz): 0.874, 0.382, 0.324

**c1nnoc1O[C@@H]1[C@@H]2C[C@H]3CCCC[C@@H]3[C@@H]21, C12H16N2O2**

32
c1nnoc1O[C@@H]1[C@@H]2C[C@H]3CCCC[C@@H]3[C@@H]21 C12H16N2O2
C 2.952 1.502 0.343
N 3.416 2.631 -0.276
N 3.363 2.535 -1.520
O 2.808 1.211 -1.832
C 2.587 0.651 -0.660
O 2.077 -0.567 -0.692
C 1.867 -1.124 0.595
C 0.842 -2.183 0.781
C -0.269 -2.337 -0.248
C -0.790 -0.919 -0.486
C -2.217 -0.723 -0.964
C -2.481 0.779 -1.103
C -2.172 1.555 0.180
C -0.759 1.285 0.709
C -0.592 -0.218 0.859
C 0.673 -0.811 1.444
H 2.901 1.397 1.408
H 2.804 -1.258 1.122
H 1.143 -3.053 1.347
H 0.070 -2.819 -1.165
H -1.053 -2.960 0.189
H -0.138 -0.436 -1.216
H -2.385 -1.223 -1.919
H -2.912 -1.163 -0.241
H -3.517 0.956 -1.396
H -1.854 1.167 -1.912
H -2.892 1.267 0.952
H -2.310 2.623 0.005
H -0.015 1.677 0.011
H -0.610 1.799 1.661
H -1.397 -0.567 1.521
H 0.861 -0.675 2.501

Vibrational wavenumbers, cm⁻¹: 36, 51, 73, 117, 145, 197, 213, 289, 316, 324, 346, 387, 424, 454, 469, 489, 551, 596, 648, 674, 721, 732, 753, 767, 776, 793, 821, 852, 860, 879, 911, 950, 964, 965, 973, 1018, 1032, 1058, 1067, 1076, 1082, 1110, 1118, 1123, 1128, 1140, 1156, 1165, 1212, 1233, 1244, 1272, 1287, 1304, 1310, 1324, 1336, 1342, 1354, 1370, 1376, 1380, 1389, 1407, 1410, 1416, 1443, 1458, 1490, 1492, 1495, 1498, 1507, 1625, 2970, 3014, 3018, 3025, 3029, 3036, 3061, 3074, 3074, 3079, 3085, 3095, 3147, 3167, 3186, 3313
Zero-point energy: 7.386 eV
Entropy at 298.15 K (vibrations below 60 cm^-1 counted as 60): 471.0 J/(mol K)
Rotational constants (GHz): 0.837, 0.422, 0.347

**COC(=O)C[C@@H](O)[C@H](O)CC(=O)O, C7H12O6**

25
COC(=O)C[C@@H](O)[C@H](O)CC(=O)O C7H12O6
C 4.206 -0.892 -0.220
O 3.283 0.158 -0.533
C 2.127 0.102 0.141
O 1.868 -0.764 0.942
C 1.227 1.251 -0.219
C -0.138 1.165 0.448
O -0.819 2.401 0.333
C -0.993 0.052 -0.146
O -1.285 0.463 -1.474
C -2.261 -0.144 0.669
C -3.180 -1.162 0.062
O -3.120 -1.573 -1.073
O -4.123 -1.578 0.922
H 4.446 -0.879 0.840
H 3.779 -1.858 -0.476
H 5.088 -0.692 -0.817
H 1.124 1.298 -1.303
H 1.717 2.173 0.095
H -0.005 0.978 1.513
H -1.144 2.441 -0.573
H -0.418 -0.878 -0.151
H -1.875 -0.206 -1.842
H -2.805 0.800 0.740
H -2.021 -0.453 1.687
H -4.679 -2.202 0.439

Vibrational wavenumbers, cm⁻¹: 29, 37, 55, 71, 109, 147, 152, 158, 180, 252, 263, 302, 351, 354, 366, 464, 482, 524, 566, 579, 605, 637, 690, 692, 731, 856, 899, 918, 926, 985, 1029, 1071, 1085, 1123, 1140, 1176, 1186, 1204, 1219, 1226, 1235, 1244, 1300, 1326, 1359, 1396, 1412, 1423, 1433, 1460, 1464, 1471, 1482, 1497, 1509, 1784, 1792, 3050, 3062, 3066, 3068, 3092, 3114, 3117, 3148, 3182, 3756, 3765, 3781
Zero-point energy: 5.494 eV
Entropy at 298.15 K (vibrations below 60 cm^-1 counted as 60): 498.4 J/(mol K)
Rotational constants (GHz): 1.407, 0.363, 0.330